**Electron affinities of radicals (calculated, isolated molecules, 298.15 K, ±0.6 kcal/mol)**

radical,anion,electron affinity (kcal/mol)
[CH2]C(=O)OC1=CC(c2ccco2)C1,[CH2-]C(=O)OC1=CC(c2ccco2)C1,51.5